Molecules in contact (computed, isolated molecules, best geometry found, against the relaxed molecules far apart, ±0.004 eV):

pair: binding energy (eV)
bromomethane, CBr with hydrazine, NN: 0.184